## Computed reaction enthalpies from bond strengths (gas phase, 298.15 K, bond dissociation enthalpies in kJ/mol, machine-learned potential, ±2 kJ/mol)

C#CN1CCC(F)CC1 + N (ammonia) -> NF + C#CN1CCCCC1: ΔH 223 kJ/mol
  broken: F-C in C#CN1CCC(F)CC1 482, N-H in N (ammonia) 449
  formed: F-N in NF 292, C-H in C#CN1CCCCC1 416